Relaxed molecules: calculated positions (Å); atoms in the order of the SMILES, hydrogens last

28
C15H11NO
N 2.53 0.87 -7.12
C 2.04 0.72 -6.08
C 1.43 0.54 -4.80
C 0.06 0.30 -4.70
C -0.51 0.12 -3.45
C 0.25 0.19 -2.28
C -0.42 0.00 -0.99
C 0.16 0.02 0.22
C -0.58 -0.18 1.44
C -0.01 -0.16 2.66
C -0.71 -0.36 3.90
C -0.29 -0.37 5.20
C -1.45 -0.63 6.00
C -2.48 -0.76 5.13
O -2.06 -0.60 3.85
C 1.62 0.44 -2.40
C 2.21 0.61 -3.64
H -0.54 0.24 -5.59
H -1.58 -0.07 -3.37
H -1.49 -0.19 -1.05
H 1.22 0.20 0.32
H -1.65 -0.36 1.36
H 1.05 0.02 2.76
H 0.72 -0.21 5.53
H -1.50 -0.71 7.07
H -3.53 -0.95 5.25
H 2.24 0.49 -1.51
H 3.27 0.80 -3.72

SMILES: N#Cc1ccc(/C=C/C=C/c2ccco2)cc1

---

24
C11H11NO
O 3.65 4.00 -0.67
C 2.89 3.28 -1.53
C 2.03 2.31 -1.20
C 1.27 1.61 -2.21
C 0.37 0.61 -2.00
C 0.00 0.06 -0.72
C -0.91 -0.92 -0.59
C -1.35 -1.53 0.67
C -0.80 -1.21 1.92
C -1.29 -1.85 3.05
N -2.27 -2.76 3.04
C -2.78 -3.06 1.85
C -2.37 -2.48 0.66
H 3.47 3.71 0.23
H 3.06 3.58 -2.55
H 1.90 2.05 -0.15
H 1.44 1.92 -3.23
H -0.12 0.19 -2.87
H 0.48 0.47 0.17
H -1.39 -1.30 -1.48
H 0.00 -0.49 2.02
H -0.87 -1.61 4.02
H -3.57 -3.80 1.84
H -2.83 -2.77 -0.28

SMILES: O/C=C/C=C\C=C\c1ccncc1